Calculated dissociation curves (gas phase, molecules kept rigid in the shapes that they have in contact, zero with the same shapes far apart, ±0.1 kcal/mol)

**C#CCC(C)=O and acetylene (C#C), O···C**

| distance (Å) | interaction energy (kcal/mol) |
| --- | --- |
| 2.83 | -1.4 |
| 3.03 | -3.2 |
| 3.23 | -3.5 |
| 3.43 | -3.3 |
| 3.63 | -2.9 |
| 3.93 | -2.2 |
| 4.23 | -1.6 |
| 4.73 | -1.0 |
| 5.23 | -0.6 |
| 6.23 | -0.3 |
| 7.23 | -0.1 |
| 9.23 | 0.0 |

**CC[C@@H]1CN1 and phenol (Oc1ccccc1), N···H**

| distance (Å) | interaction energy (kcal/mol) |
| --- | --- |
| 1.41 | -4.4 |
| 1.61 | -10.6 |
| 1.81 | -12.0 |
| 2.01 | -11.3 |
| 2.21 | -9.8 |
| 2.51 | -7.5 |
| 2.81 | -5.6 |
| 3.31 | -3.4 |
| 3.81 | -2.1 |
| 4.81 | -0.9 |
| 5.81 | -0.5 |
| 7.81 | -0.2 |

**dimethyl sulfide (CSC) and chloromethane (CCl), S···Cl**

| distance (Å) | interaction energy (kcal/mol) |
| --- | --- |
| 3.66 | -2.0 |
| 3.86 | -3.0 |
| 4.06 | -3.3 |
| 4.26 | -3.2 |
| 4.46 | -2.8 |
| 4.76 | -2.2 |
| 5.06 | -1.7 |
| 5.56 | -1.1 |
| 6.06 | -0.7 |
| 7.06 | -0.3 |
| 8.06 | -0.2 |
| 10.06 | -0.1 |

**C#COC(C)=O and formaldehyde (C=O), C···O**

| distance (Å) | interaction energy (kcal/mol) |
| --- | --- |
| 2.43 | -2.7 |
| 2.63 | -5.2 |
| 2.83 | -5.7 |
| 3.03 | -5.4 |
| 3.23 | -4.8 |
| 3.53 | -3.7 |
| 3.83 | -2.9 |
| 4.33 | -1.8 |
| 4.83 | -1.2 |
| 5.83 | -0.6 |
| 6.83 | -0.3 |
| 8.83 | -0.1 |

**ammonium ([NH4+]) and fluorine (FF), H···F**

| distance (Å) | interaction energy (kcal/mol) |
| --- | --- |
| 1.61 | -0.2 |
| 1.81 | -2.5 |
| 2.01 | -3.0 |
| 2.21 | -2.8 |
| 2.41 | -2.4 |
| 2.71 | -1.7 |
| 3.01 | -1.3 |
| 3.51 | -0.8 |
| 4.01 | -0.5 |
| 5.01 | -0.3 |
| 6.01 | -0.1 |
| 8.01 | 0.0 |

**OC[C@@H](O)CBr and fluoromethane (CF), C···C**

| distance (Å) | interaction energy (kcal/mol) |
| --- | --- |
| 3.14 | -2.1 |
| 3.34 | -4.0 |
| 3.54 | -4.5 |
| 3.74 | -4.2 |
| 3.94 | -3.7 |
| 4.24 | -2.9 |
| 4.54 | -2.3 |
| 5.04 | -1.5 |
| 5.54 | -1.0 |
| 6.54 | -0.5 |
| 7.54 | -0.3 |
| 9.54 | -0.1 |